Effects of one substituent, calculated (isolated molecules, 298.15 K, ±0.5 kcal/mol)

Bond dissociation enthalpy

{"substituent": "cyanomethyl", "molecule": "C=CCCC(=N)OCCC#N", "product": "C=CC[CH]C(=N)OCCC#N + [H]", "bond_dissociation_enthalpy_kcal_per_mol": 94.4}
{"substituent": "carboxy", "molecule": "C=CCCC(=N)OCC(=O)O", "product": "C=CC[CH]C(=N)OCC(=O)O + [H]", "bond_dissociation_enthalpy_kcal_per_mol": 94.4}
{"substituent": "H", "molecule": "C=CCCC(=N)OC", "product": "C=CC[CH]C(=N)OC + [H]", "bond_dissociation_enthalpy_kcal_per_mol": 92.9}
{"substituent": "trimethylsilyl", "molecule": "C=CCCC(=N)OC[Si](C)(C)C", "product": "C=CC[CH]C(=N)OC[Si](C)(C)C + [H]", "bond_dissociation_enthalpy_kcal_per_mol": 93.1}
{"substituent": "methoxy", "molecule": "C=CCCC(=N)OCOC", "product": "C=CC[CH]C(=N)OCOC + [H]", "bond_dissociation_enthalpy_kcal_per_mol": 92.9}
{"substituent": "dimethylamino", "molecule": "C=CCCC(=N)OCN(C)C", "product": "C=CC[CH]C(=N)OCN(C)C + [H]", "bond_dissociation_enthalpy_kcal_per_mol": 93.4}

{"substituent": "hydroxymethyl", "molecule": "OCC(CO)CCCl", "product": "OCC([CH]CCl)CO + [H]", "bond_dissociation_enthalpy_kcal_per_mol": 96.2}
{"substituent": "tert-butyl", "molecule": "CC(C)(C)C(CO)CCCl", "product": "CC(C)(C)C([CH]CCl)CO + [H]", "bond_dissociation_enthalpy_kcal_per_mol": 96.5}
{"substituent": "H", "molecule": "OCCCCCl", "product": "OCC[CH]CCl + [H]", "bond_dissociation_enthalpy_kcal_per_mol": 97.2}
{"substituent": "4-aminophenyl", "molecule": "Nc1ccc(C(CO)CCCl)cc1", "product": "Nc1ccc(C([CH]CCl)CO)cc1 + [H]", "bond_dissociation_enthalpy_kcal_per_mol": 98.5}
{"substituent": "aminomethyl", "molecule": "NCC(CO)CCCl", "product": "NCC([CH]CCl)CO + [H]", "bond_dissociation_enthalpy_kcal_per_mol": 96.2}
{"substituent": "methylthio", "molecule": "CSC(CO)CCCl", "product": "CSC([CH]CCl)CO + [H]", "bond_dissociation_enthalpy_kcal_per_mol": 97.9}
{"substituent": "4-pyridyl", "molecule": "OCC(CCCl)c1ccncc1", "product": "OCC([CH]CCl)c1ccncc1 + [H]", "bond_dissociation_enthalpy_kcal_per_mol": 98.5}

Oxidation of the C(=O)-H group with hydrogen peroxide with OO

{"substituent": "cyclopropyl", "molecule": "N#Cc1ccc(CC(C=O)C2CC2)cc1", "product": "N#Cc1ccc(CC(C(=O)O)C2CC2)cc1 + O", "reaction_enthalpy_kcal_per_mol": -89.0}
{"substituent": "isopropenyl", "molecule": "C=C(C)C(C=O)Cc1ccc(C#N)cc1", "product": "C=C(C)C(Cc1ccc(C#N)cc1)C(=O)O + O", "reaction_enthalpy_kcal_per_mol": -88.2}
{"substituent": "carboxy", "molecule": "N#Cc1ccc(CC(C=O)C(=O)O)cc1", "product": "N#Cc1ccc(CC(C(=O)O)C(=O)O)cc1 + O", "reaction_enthalpy_kcal_per_mol": -87.3}
{"substituent": "H", "molecule": "N#Cc1ccc(CCC=O)cc1", "product": "N#Cc1ccc(CCC(=O)O)cc1 + O", "reaction_enthalpy_kcal_per_mol": -88.9}
{"substituent": "chloro", "molecule": "N#Cc1ccc(CC(Cl)C=O)cc1", "product": "N#Cc1ccc(CC(Cl)C(=O)O)cc1 + O", "reaction_enthalpy_kcal_per_mol": -87.0}
{"substituent": "2-thienyl", "molecule": "N#Cc1ccc(CC(C=O)c2cccs2)cc1", "product": "N#Cc1ccc(CC(C(=O)O)c2cccs2)cc1 + O", "reaction_enthalpy_kcal_per_mol": -87.4}
{"substituent": "methyl", "molecule": "CC(C=O)Cc1ccc(C#N)cc1", "product": "CC(Cc1ccc(C#N)cc1)C(=O)O + O", "reaction_enthalpy_kcal_per_mol": -88.9}